**Chair cut from lithium fluoride, Li20F20, calculated**

Root-mean-square spreads of the atoms along three axes (Å): as cut 3.6 × 2.4 × 2.1, relaxed 2.3 × 2.3 × 1.4

Energy released: 15.6 eV, ±2%

As cut (Å):
Li (-3.92, -1.95, -5.89); F (-3.91, -1.97, -3.91); Li (-3.91, -1.95, -1.93); F (-3.92, -1.94, 0.02); Li (-3.93, -1.92, 1.96); F (-3.94, -1.99, 3.92); Li (-3.94, -1.98, 5.89); Li (-3.94, 0.02, 0.00); F (-3.90, 0.02, 1.98); Li (-3.92, -0.00, 3.88); F (-3.90, 0.02, 5.87); F (-3.89, 1.98, 0.03); Li (-3.91, 1.93, 1.96); F (-3.96, 1.98, 3.93); Li (-3.92, 1.93, 5.90); F (-3.90, 3.92, -5.86); Li (-3.90, 3.93, -3.92); F (-3.89, 3.94, -1.95); Li (-3.94, 3.91, 0.02); F (-3.91, 3.89, 1.97); Li (-3.88, 3.94, 3.91); F (-3.91, 3.90, 5.86); Li (-1.97, -1.92, 0.00); F (-1.93, 0.00, -0.01); Li (-1.97, 1.97, -0.02); F (-2.01, 3.90, -0.01); F (0.01, -1.99, -0.02); Li (0.03, -0.02, -0.01); F (-0.00, 1.95, 0.02); Li (0.01, 3.94, 0.04); F (1.96, -1.96, -5.91); Li (1.97, -1.97, -3.92); F (1.99, -1.98, -1.95); Li (1.96, -1.94, -0.01); F (1.94, -0.00, 0.01); Li (1.97, 1.99, -0.02); Li (1.97, 3.93, -5.91); F (1.94, 3.89, -3.94); Li (1.95, 3.87, -1.99); F (1.97, 3.92, -0.02)

Relaxed (Å):
Li (-2.25, -0.01, -2.98); F (-3.66, -0.85, -2.14); Li (-3.80, -2.03, -0.80); F (-2.53, -3.11, -0.30); Li (-2.22, -2.30, 1.36); F (-2.66, -2.54, 3.02); Li (-3.59, -1.53, 3.94); Li (-3.18, 0.19, -0.75); F (-3.64, -0.80, 0.69); Li (-4.10, 0.44, 1.91); F (-4.29, 0.03, 3.67); F (-3.24, 1.93, -0.53); Li (-3.93, 3.13, 0.57); F (-4.16, 2.27, 2.16); Li (-4.17, 1.78, 4.03); F (-2.26, 2.00, -2.96); Li (-3.22, 3.20, -1.89); F (-4.13, 4.38, -0.77); Li (-2.64, 5.06, -0.19); F (-2.29, 4.30, 1.42); Li (-2.91, 3.54, 2.92); F (-3.14, 3.04, 4.54); Li (-0.94, -2.57, -0.79); F (-1.36, 0.00, -1.19); Li (-1.41, 1.92, -1.14); F (-1.46, 4.13, -1.17); F (-0.44, -1.71, 0.85); Li (-0.46, 0.07, 0.43); F (-0.61, 1.86, 0.60); Li (-0.65, 3.64, 0.77); F (-0.55, -0.01, -3.70); Li (0.28, -0.47, -2.15); F (0.58, -2.19, -1.60); Li (1.19, -1.60, -0.04); F (1.27, 0.15, -0.35); Li (1.08, 1.99, -0.32); Li (-0.58, 1.73, -3.54); F (0.37, 2.29, -2.11); Li (0.29, 3.99, -1.55); F (1.02, 3.83, 0.03)

* * *

**Chair cut from potassium bromide, K21Br21**

Root-mean-square spreads of the atoms along three axes (Å): as cut 5.7 × 3.8 × 3.2, relaxed 4.4 × 3.7 × 2.2

Energy released: 12.7 eV, ±2%

* * *

**Fish cut from potassium bromide, K21Br21, heated, 1.5 ps at each temperature**

temperature (K),bonds left from before heating,pieces,outcome
300,98%,1,holds its shape
700,88%,1,bends but holds
1100,80%,1,rearranges
1600,60%,1,loses its order
2200,56%,1,loses its order

* * *

**Mushroom cut from silicon, H30Si22, heated, 1.5 ps at each temperature**

temperature (K): 300, 700, 1100, 1600, 2200
bonds left from before heating: 100%, 100%, 100%, 100%, 100%
pieces: 1, 1, 1, 1, 1
outcome: holds its shape, holds its shape, holds its shape, holds its shape, bends but holds